# Computed tautomers (gas phase, 298.15 K, ±0.5 kcal/mol)

{"tautomer_a": "CC(O)=C(N)C(=O)OCC#N", "tautomer_b": "CC(=O)C(N)C(=O)OCC#N", "delta_h_a_to_b_kcal_per_mol": 1.4, "delta_g_a_to_b_kcal_per_mol": 1.1}
{"tautomer_a": "C=C(O)C(N)=C(O)OCC#N", "tautomer_b": "CC(=O)C(N)C(=O)OCC#N", "delta_h_a_to_b_kcal_per_mol": -29.2, "delta_g_a_to_b_kcal_per_mol": -30.0}
{"tautomer_a": "C=C(O)C(N)C(=O)OCC#N", "tautomer_b": "CC(=O)C(N)C(=O)OCC#N", "delta_h_a_to_b_kcal_per_mol": -10.3, "delta_g_a_to_b_kcal_per_mol": -11.0}
{"tautomer_a": "CC(=O)C(=N)C(O)OCC#N", "tautomer_b": "CC(=O)C(N)C(=O)OCC#N", "delta_h_a_to_b_kcal_per_mol": -16.9, "delta_g_a_to_b_kcal_per_mol": -17.2}
{"tautomer_a": "COc1nc2cc(F)ccc2[nH]1", "tautomer_b": "COc1nc2ccc(F)cc2[nH]1", "delta_h_a_to_b_kcal_per_mol": 0.1, "delta_g_a_to_b_kcal_per_mol": 0.1}
{"tautomer_a": "CC(C)(C)CNC(=O)C1=CC=CC(=S)C1", "tautomer_b": "CC(C)(C)CNC(=O)c1cccc(S)c1", "delta_h_a_to_b_kcal_per_mol": -24.4, "delta_g_a_to_b_kcal_per_mol": -24.3}
{"tautomer_a": "CC(C)(C)CN=C(O)C1=CC=CC(=S)C1", "tautomer_b": "CC(C)(C)CNC(=O)c1cccc(S)c1", "delta_h_a_to_b_kcal_per_mol": -36.2, "delta_g_a_to_b_kcal_per_mol": -36.0}
{"tautomer_a": "CC(C)(C)CN=C(O)c1cccc(S)c1", "tautomer_b": "CC(C)(C)CNC(=O)c1cccc(S)c1", "delta_h_a_to_b_kcal_per_mol": -13.2, "delta_g_a_to_b_kcal_per_mol": -12.9}
{"tautomer_a": "NCN=C(O)CS", "tautomer_b": "NCNC(=O)CS", "delta_h_a_to_b_kcal_per_mol": -13.3, "delta_g_a_to_b_kcal_per_mol": -13.6}
{"tautomer_a": "NCNC(O)=CS", "tautomer_b": "NCNC(=O)CS", "delta_h_a_to_b_kcal_per_mol": -20.3, "delta_g_a_to_b_kcal_per_mol": -21.3}
{"tautomer_a": "NCNC(O)C=S", "tautomer_b": "NCNC(=O)CS", "delta_h_a_to_b_kcal_per_mol": -30.2, "delta_g_a_to_b_kcal_per_mol": -30.7}